# Electron affinities of radicals, calculated (isolated molecules, 298.15 K, ±0.02 eV)

radical	anion	electron affinity (eV)
CCC([NH])CN(C)C	CCC([NH-])CN(C)C	0.875